Vibrations, computed (gas phase, harmonic)

COC[C@H](N)C(=O)NCCC(=O)O, C7H14N2O4:

Vibrational wavenumbers, cm⁻¹: 22, 39, 46, 56, 86, 97, 128, 139, 202, 232, 250, 272, 298, 329, 362, 410, 458, 508, 516, 544, 622, 639, 666, 671, 779, 815, 876, 910, 921, 963, 1006, 1010, 1069, 1102, 1148, 1151, 1176, 1178, 1188, 1207, 1227, 1234, 1252, 1282, 1305, 1320, 1343, 1412, 1414, 1422, 1429, 1464, 1478, 1482, 1500, 1512, 1526, 1560, 1668, 1730, 1810, 2970, 2998, 3053, 3055, 3060, 3068, 3085, 3110, 3140, 3142, 3491, 3582, 3601, 3769
Zero-point energy: 596 kJ/mol
Entropy at 298.15 K (vibrations below 60 cm^-1 counted as 60): 512.6 J/(mol K)
Rotational constants (GHz): 1.840, 0.305, 0.290

COC[C@H](N)C(=O)NCN(C)C, C7H17N3O2:

Vibrational wavenumbers, cm⁻¹: 33, 43, 81, 87, 102, 120, 144, 219, 239, 252, 260, 269, 285, 312, 329, 364, 405, 446, 453, 539, 595, 665, 708, 756, 848, 866, 910, 956, 1008, 1047, 1062, 1072, 1076, 1079, 1123, 1147, 1170, 1186, 1190, 1219, 1236, 1242, 1268, 1293, 1324, 1343, 1378, 1384, 1407, 1429, 1443, 1466, 1481, 1484, 1488, 1499, 1501, 1510, 1512, 1526, 1526, 1556, 1662, 1743, 2949, 2961, 2979, 3001, 3040, 3057, 3062, 3070, 3072, 3080, 3119, 3137, 3140, 3144, 3506, 3583, 3587
Zero-point energy: 675 kJ/mol
Entropy at 298.15 K (vibrations below 60 cm^-1 counted as 60): 496.6 J/(mol K)
Rotational constants (GHz): 1.447, 0.459, 0.436

COC[C@H](N)C(=O)NCP(C)C, C7H17N2O2P:

Vibrational wavenumbers, cm⁻¹: 30, 42, 64, 71, 86, 116, 175, 198, 206, 218, 226, 242, 257, 265, 274, 325, 335, 369, 431, 527, 575, 599, 660, 673, 722, 725, 747, 799, 830, 869, 896, 920, 947, 970, 984, 996, 1054, 1108, 1141, 1164, 1185, 1214, 1237, 1250, 1279, 1285, 1312, 1317, 1332, 1336, 1402, 1415, 1447, 1461, 1475, 1477, 1479, 1486, 1500, 1508, 1522, 1562, 1658, 1734, 2992, 3003, 3023, 3028, 3053, 3063, 3071, 3074, 3109, 3115, 3118, 3122, 3131, 3140, 3502, 3597, 3599
Zero-point energy: 655 kJ/mol
Entropy at 298.15 K (vibrations below 60 cm^-1 counted as 60): 519.3 J/(mol K)
Rotational constants (GHz): 1.114, 0.506, 0.454

COC[C@H](N)C(=O)NCc1ccc(Cl)cc1, C11H15ClN2O2:

Vibrational wavenumbers, cm⁻¹: 15, 31, 47, 73, 80, 107, 121, 169, 204, 228, 253, 256, 269, 300, 307, 364, 383, 416, 432, 439, 516, 527, 588, 613, 642, 657, 677, 744, 791, 815, 822, 844, 865, 878, 938, 965, 968, 988, 1018, 1037, 1047, 1090, 1118, 1125, 1127, 1161, 1181, 1197, 1207, 1235, 1239, 1248, 1282, 1299, 1316, 1338, 1347, 1388, 1396, 1405, 1441, 1477, 1481, 1497, 1503, 1517, 1530, 1555, 1622, 1646, 1659, 1729, 3016, 3042, 3062, 3071, 3083, 3108, 3127, 3139, 3171, 3196, 3211, 3212, 3492, 3582, 3597
Zero-point energy: 669 kJ/mol
Entropy at 298.15 K (vibrations below 60 cm^-1 counted as 60): 536.8 J/(mol K)
Rotational constants (GHz): 0.820, 0.256, 0.227